## Enthalpies of isomers, computed (gas phase, 298.15 K)

### C16H12N4O (±4 kJ/mol)

isomer: relative enthalpy (kJ/mol)
C[C@H](c1ccccn1)c1ccnc2oc3ncncc3c12: 0
C(=N\c1ncnc2ncccc12)/c1cccc2c1OCC2: 60
COc1ccc(N(C#N)c2cccc3cccnc23)cn1: 109
C[C@H](c1ccc2cc3ncncc3cc2c1)c1conn1: 159
C=Cc1nc(Cc2ccccc2)nc2nncc(C=O)c12: 217
Cc1c(C#N)nnnc1COc1cccc2ccccc12: 238
NNc1ccc(C#CC(=O)n2ncc3ccccc32)cc1: 279

### C6H10O4 (±0.8 kJ/mol)

O=C(O)/C=C/[C@H](O)CCO: 0
O=C(O)/C=C\[C@H](O)CCO: 5

### C10H17NO (±2 kJ/mol)

C=C[C@H]1CCC[C@@H](NC(C)=O)C1: 0
C=CN1C[C@H](C(C)(C)C)CC1=O: 3
CC(=O)N1CCC(C2CC2)CC1: 57
C=C[C@H](C)C[C@@H](C=C)NC(C)=O: 87
CC(C)/C=N/C(=O)CC1CCC1: 118
C=C[C@H](O/C=C\C(=C)C)N(C)C: 250

### C13H15F3O4 (±4 kJ/mol)

CC(C)(C#C[C@]12OCO[C@H]1CC[C@@H](C(F)(F)F)O2)C=O: 0
C#C[C@H]1[C@H](CC(=O)[C@]2(C)CO[C@@H]2O)[C@]1(C)OC(F)(F)F: 91

### C9H17NOSi (±2 kJ/mol)

C=C(/C=C/NC(C)=O)[Si](C)(C)C: 0
C=C(/C=C/[Si](C)(C)C)NC(C)=O: 1
C[Si](C)(C)[C@H]1C[C@@H]1/C=C/C(N)=O: 20
C[Si](C)(C)/C=C/[C@H]1C[C@H]1C(N)=O: 23
C[Si](C)(C)/C(=C\C(N)=O)C1CC1: 35

### C11H8F3N3O (±1.2 kJ/mol)

FC(F)(F)Oc1cc(/N=C/c2ccccc2)n[nH]1: 0
FC(F)(F)Oc1cc(/N=C\c2ccccc2)n[nH]1: 27

### C9H8ClN5O2 (±3 kJ/mol)

NC(=O)CC(=O)Nc1cncc2[nH]c(Cl)nc12: 0
NCc1c(Cl)ccnc1NC(=O)c1ncon1: 213

### C20H28N2O2 (±1.4 kJ/mol)

C#C[C@H]1[C@H]2[C@H](CC[C@H]1NO)NC[C@@]2(COc1ccccc1)C(C)C: 0
C#C[C@H]1[C@H]2[C@H](CC[C@@H]1NO)NC[C@@]2(COc1ccccc1)C(C)C: 0
C#C[C@H]1[C@H]2[C@@H](CC[C@@H]1NO)NC[C@@]2(COc1ccccc1)C(C)C: 12
C#C[C@H]1[C@@H]2[C@H](CC[C@H]1NO)NC[C@]2(COc1ccccc1)C(C)C: 21